Computed reaction enthalpies from bond strengths (isolated molecules, 298.15 K, bond dissociation enthalpies in kJ/mol, ±2 kJ/mol)

CC(=O)OC1CCC(=O)CC1 + [H][H] -> CC(=O)O + O=C1CCCCC1
Broken: O-C in CC(=O)OC1CCC(=O)CC1 379.1, H-H in [H][H] 435.4
Formed: O-H in CC(=O)O 457.3, C-H in O=C1CCCCC1 416.2
ΔH = 814.5 - 873.5 = -59.0 kJ/mol

Sc1cnc(Cc2ccccc2)nc1 + ClCl -> Cl + Sc1cnc(C(Cl)c2ccccc2)nc1
Broken: H-C in Sc1cnc(Cc2ccccc2)nc1 342.0, Cl-Cl in ClCl 242.0
Formed: H-Cl in Cl 431.1, C-Cl in Sc1cnc(C(Cl)c2ccccc2)nc1 264.3
ΔH = 584.0 - 695.4 = -111.4 kJ/mol